**Tautomeric equilibria, computed (gas phase, 298.15 K, ±0.03 eV)**

tautomer A	tautomer B	ΔH (A to B) (eV)	ΔG (A to B) (eV)
COc1ccc(C2CCC(C(C)C)C2=O)cc1	COc1ccc(C2=C(O)C(C(C)C)CC2)cc1	0.284	0.260
COc1ccc(C2CCC(C(C)C)C2=O)cc1	COc1ccc(C2CCC(C(C)C)=C2O)cc1	0.369	0.331